Calculated electron affinities of radicals (gas phase, 298.15 K, ±3 kJ/mol)

radical	anion	electron affinity (kJ/mol)
CC[C]1CCC(c2ccc(OC)cc2)C1=O	CC[C-]1CCC(c2ccc(OC)cc2)C1=O	173.3
CCC1CC[C](c2ccc(OC)cc2)C1=O	CCC1CC[C-](c2ccc(OC)cc2)C1=O	182.3
CCC1=C[N]C(Br)=N1	CCc1c[n-]c(Br)n1	274.9